Conformers (computed, isolated molecules, atoms numbered as in the SMILES, hydrogens last, from a machine-learned potential, ±0.1 kcal/mol)

C#C[C@@H]1C[C@H](c2ccccc2)OC1=O:

conformer: shape; ΔE (kcal/mol)
1: C4-C5-C6-C7 96°; 0.00
2: C4-C5-C6-C7 63°; 0.81

C#C[C@@H]1CCC(=O)O1:

1: differs in other angles; 0.00
2: differs in other angles; 0.42

C=C[C@@H]1C[C@@H](Br)C(=O)O1:

1: C1-C2-C3-C4 -118°; 0.00
2: C1-C2-C3-C4 114°; 0.25
3: C1-C2-C3-C4 -18°; 0.98
4: C1-C2-C3-C4 114°; 1.15
5: C1-C2-C3-C4 -122°; 2.24